Computed proton affinities (isolated molecules, 298.15 K, ±0.6 kcal/mol):

CP(C)(=O)c1cccc(CCc2ccccc2)c1:

ion formed: atom, proton affinity (kcal/mol)
CP(C)(=[OH+])c1cccc(CCc2ccccc2)c1: O, 231.0

FC(F)c1ccc2nocc2c1:

FC(F)c1ccc2[nH+]occ2c1: N, 207.6

CN(C)CNC(=O)OCc1ccccc1:

C[NH+](C)CNC(=O)OCc1ccccc1: N, 233.5

CS(=O)CC(=N)N:

CS(=O)CC(N)=[NH2+]: N, 231.1

N#Cc1ccc2ccc(Cl)nc2c1:

N#Cc1ccc2ccc(Cl)[nH+]c2c1: N, 212.1
[NH+]#Cc1ccc2ccc(Cl)nc2c1: N, 193.6

CC(C)c1cccc(C(=O)OCCO)c1:

CC(C)c1cccc(C(=[OH+])OCCO)c1: O, 214.6
CC(C)c1cccc(C(=O)[OH+]CCO)c1: O, 190.1

COCP(C)C:

COC[PH+](C)C: P, 227.1
C[OH+]CP(C)C: O, 196.1

CC(=O)c1ccc(C)cn1:

CC(=O)c1ccc(C)c[nH+]1: N, 225.1
CC(=[OH+])c1ccc(C)cn1: O, 212.2